Relaxed molecules, computed positions (Å). Atoms in no particular order

atom x y z
N1 0.631 2.224 -0.649
H2 -1.826 -1.665 -0.916
B3 1.930 0.102 -1.241
O4 1.649 0.326 -2.552
C5 1.367 1.052 -0.108
H6 2.174 1.344 0.569
H7 0.304 -1.582 2.167
H8 -2.603 0.477 1.079
H9 -1.693 0.053 -1.284
H10 -0.306 -1.022 -1.511
H11 0.270 0.889 1.791
H12 -2.631 -1.272 1.366
C13 -1.159 -0.804 -0.869
H14 0.974 -1.883 0.561
H15 3.067 -1.404 -1.669
H16 -0.543 -2.650 1.046
O17 -1.494 2.676 0.262
H18 0.997 3.115 -0.947
H19 -1.761 -0.205 2.472
H20 1.026 1.052 -2.647
C21 0.071 0.729 0.729
C22 0.049 -1.737 1.116
C23 -2.016 -0.373 1.424
O24 2.762 -0.917 -0.900
C25 -0.491 2.028 0.130
C26 -0.751 -0.551 0.580

Bonds of each atom but hydrogen, with their lengths:
N1: C5 1.486, H18 1.008, C25 1.380
B3: O4 1.359, C5 1.582, O24 1.359
O4: B3 1.359, H20 0.961
C5: N1 1.486, B3 1.582, H6 1.093, C21 1.576
C13: H2 1.090, H9 1.092, H10 1.090, C26 1.526
O17: C25 1.201
C21: C5 1.576, H11 1.092, C25 1.537, C26 1.528
C22: H7 1.093, H14 1.089, H16 1.090, C26 1.528
C23: H8 1.089, H12 1.091, H19 1.092, C26 1.531
O24: B3 1.359, H15 0.960
C25: N1 1.380, O17 1.201, C21 1.537
C26: C13 1.526, C21 1.528, C22 1.528, C23 1.531

Double bond: O17=C25

SMILES: CC(C)(C)[C@@H]1C(=O)N[C@@H]1B(O)O

Atoms in the order of the SMILES: C23, C26, C13, C22, C21, C25, O17, N1, C5, B3, O4, O24

atom x y z
O1 2.868 -3.019 -0.814
H2 -3.071 -0.063 -0.493
C3 -1.336 2.292 1.026
H4 -1.837 -0.965 2.204
C5 1.381 0.428 0.810
C6 0.601 1.042 -1.379
C7 -2.326 -1.210 1.263
C8 1.108 -0.141 -1.901
C9 1.747 -1.021 -1.044
C10 0.724 1.336 -0.021
H11 0.090 1.738 -2.030
H12 2.402 -1.475 0.936
H13 0.068 3.369 -0.175
N14 -0.830 -2.921 -0.046
C15 0.081 2.561 0.560
H16 1.013 -0.391 -2.946
H17 0.662 2.920 1.411
C18 -1.969 1.182 0.747
C19 -1.495 -2.183 0.544
H20 -1.827 3.062 1.609
O21 2.086 -2.508 -2.769
C22 -2.509 0.035 0.428
H23 -3.284 -1.677 1.489
H24 1.480 0.649 1.865
C25 1.900 -0.757 0.307
N26 2.272 -2.280 -1.583

Bonds of each atom but hydrogen, with their lengths:
O1: N26 1.222
C3: C15 1.516, C18 1.308, H20 1.083
C5: C10 1.395, H24 1.082, C25 1.388
C6: C8 1.389, C10 1.395, H11 1.081
C7: H4 1.088, C19 1.468, C22 1.510, H23 1.089
C8: C6 1.389, C9 1.385, H16 1.079
C9: C8 1.385, C25 1.385, N26 1.467
C10: C5 1.395, C6 1.395, C15 1.501
N14: C19 1.155
C15: C3 1.516, C10 1.501, H13 1.092, H17 1.091
C18: C3 1.308, C22 1.307
C19: C7 1.468, N14 1.155
O21: N26 1.222
C22: H2 1.083, C7 1.510, C18 1.307
C25: C5 1.388, C9 1.385, H12 1.079
N26: O1 1.222, C9 1.467, O21 1.222

Double bonds: C3=C18, C18=C22, O21=N26
Triple bond: N14#C19
Aromatic bonds: C5:C10, C5:C25, C6:C8, C6:C10, C8:C9, C9:C25

SMILES: N#CCC=C=CCc1ccc([N+](=O)[O-])cc1

Atoms in the order of the SMILES: N14, C19, C7, C22, C18, C3, C15, C10, C5, C25, C9, N26, O21, O1, C8, C6